A relaxed molecule, calculated positions (Å). Atoms in the order of the SMILES, hydrogens last

**C=C(C)[C@@H]1C=C[C@H](c2ccncc2)C=C1**

{"atoms": ["C", "C", "C", "C", "C", "C", "C", "C", "C", "C", "N", "C", "C", "C", "C", "H", "H", "H", "H", "H", "H", "H", "H", "H", "H", "H", "H", "H", "H", "H"],
 "positions": [[-3.902, 1.118, -1.21], [-2.698, 0.853, -0.697], [-2.259, 1.387, 0.634], [-1.705, -0.013, -1.449], [-1.387, -1.266, -0.684], [-0.153, -1.672, -0.388], [1.093, -0.925, -0.776], [1.957, -0.657, 0.439], [3.238, -1.184, 0.558], [3.987, -0.903, 1.696], [3.551, -0.145, 2.703], [2.316, 0.358, 2.582], [1.494, 0.135, 1.487], [0.775, 0.356, -1.496], [-0.461, 0.758, -1.789], [-4.198, 0.724, -2.173], [-4.615, 1.734, -0.681], [-3.042, 1.988, 1.09], [-2.008, 0.57, 1.313], [-1.365, 2.002, 0.527], [-2.195, -0.301, -2.386], [-2.235, -1.863, -0.367], [-0.009, -2.592, 0.166], [1.683, -1.56, -1.446], [3.653, -1.806, -0.224], [4.986, -1.305, 1.802], [1.974, 0.971, 3.405], [0.505, 0.572, 1.449], [1.621, 0.971, -1.778], [-0.605, 1.697, -2.311]]}

Double bonds: C1=C2, C5=C6, C14=C15
Aromatic bonds: C8:C9, C8:C13, C9:C10, C10:N11, N11:C12, C12:C13

Angles: C1–C2–C3 122°, C1–C2–C4 121°, C3–C2–C4 117°, C2–C4–C5 111°, C2–C4–C15 111°, C5–C4–C15 112°, C4–C5–C6 124°, C5–C6–C7 124°, C6–C7–C8 111°, C6–C7–C14 112°, C8–C7–C14 111°, C7–C8–C9 122°, C7–C8–C13 121°, C9–C8–C13 117°, C8–C9–C10 119°, C9–C10–N11 124°, C10–N11–C12 117°, N11–C12–C13 124°, C8–C13–C12 119°, C7–C14–C15 124°, C4–C15–C14 124°